Bonds broken and formed, calculated (isolated molecules, 298.15 K, bond dissociation enthalpies in kcal/mol, from a machine-learned potential, ±0.7 kcal/mol):

O=S(=O)(NC1CCCCC1)c1n[nH]cc1CO + ClCl -> O=S(=O)(NC1CCC(Cl)CC1)c1n[nH]cc1CO + Cl; broken C-H in O=S(=O)(NC1CCCCC1)c1n[nH]cc1CO 99.1, Cl-Cl in ClCl 57.8; formed C-Cl in O=S(=O)(NC1CCC(Cl)CC1)c1n[nH]cc1CO 85.5, H-Cl in Cl 103.0; ΔH 156.9 - 188.5 = -31.6 kcal/mol